# Calculated isomers of C4H6N6O2 (gas phase, 298.15 K, ±0.5 kcal/mol)

isomer                   enthalpy above the lowest of these (kcal/mol)
Cn1nnnc1/C=N/OC(N)=O     0.0
CC(=O)O/N=C/Nc1nnn[nH]1  3.5
CC(=O)Nc1nnnn1/C=N/O     7.6